Conformers (computed, gas phase, atoms numbered as in the SMILES, hydrogens last, machine-learned potential, ±0.4 kJ/mol):

Cc1cc(N(C(=O)C2CC2)C(C)C)c2nccnc2c1C=O

| conformer | shape | energy above the lowest (kJ/mol) |
| --- | --- | --- |
| 1 | C3-C4-N5-C6 -121°; C4-N5-C6-O7 -161°; N5-C6-C8-C9 -144°; C4-N5-C11-C12 65°; C19-C20-C21-O22 -178° | 0.0 |
| 2 | C3-C4-N5-C6 -109°; C4-N5-C6-O7 -176°; N5-C6-C8-C9 -145°; C4-N5-C11-C12 36°; C19-C20-C21-O22 177° | 1.4 |
| 3 | C3-C4-N5-C6 -126°; C4-N5-C6-O7 -164°; N5-C6-C8-C9 148°; C4-N5-C11-C12 99°; C19-C20-C21-O22 178° | 5.0 |

Cc1cc(N(C)C)cc2c(O)c(Br)c(N)cc12

| conformer | shape | energy above the lowest (kJ/mol) |
| --- | --- | --- |
| 1 | C3-C4-N5-C6 -55°; C9-C10-O11-H29 -180°; C12-C14-N15-H30 161° | 0.0 |
| 2 | C3-C4-N5-C6 174°; C9-C10-O11-H29 7°; C12-C14-N15-H30 -24° | 15.8 |

Cc1cc(N(C)C)ccc1B(O)O

| conformer | shape | energy above the lowest (kJ/mol) |
| --- | --- | --- |
| 1 | C3-C4-N5-C6 -17°; C9-C10-B11-O12 -177°; C10-B11-O12-H26 0°; C10-B11-O13-H27 -179° | 0.0 |
| 2 | C3-C4-N5-C6 17°; C9-C10-B11-O12 -33°; C10-B11-O12-H26 -7°; C10-B11-O13-H27 -3° | 10.4 |
| 3 | C3-C4-N5-C6 -17°; C9-C10-B11-O12 -179°; C10-B11-O12-H26 180°; C10-B11-O13-H27 -180° | 10.8 |

Cc1cc(N(C)C)nc(C(C)C)n1

| conformer | shape | energy above the lowest (kJ/mol) |
| --- | --- | --- |
| 1 | C3-C4-N5-C6 -169°; N8-C9-C10-C11 63° | 0.0 |
| 2 | C3-C4-N5-C6 -169°; N8-C9-C10-C11 50° | 0.2 |
| 3 | C3-C4-N5-C6 11°; N8-C9-C10-C11 -124° | 0.2 |

Cc1cc(N(C)CCN(C)C)nnn1

| conformer | shape | energy above the lowest (kJ/mol) |
| --- | --- | --- |
| 1 | C3-C4-N5-C6 6°; C4-N5-C7-C8 -74°; N5-C7-C8-N9 -58°; C7-C8-N9-C10 162° | 0.0 |
| 2 | C3-C4-N5-C6 6°; C4-N5-C7-C8 -98°; N5-C7-C8-N9 56°; C7-C8-N9-C10 -165° | 1.5 |
| 3 | C3-C4-N5-C6 7°; C4-N5-C7-C8 -84°; N5-C7-C8-N9 175°; C7-C8-N9-C10 160° | 5.0 |
| 4 | C3-C4-N5-C6 8°; C4-N5-C7-C8 -83°; N5-C7-C8-N9 -176°; C7-C8-N9-C10 -162° | 7.8 |
| 5 | C3-C4-N5-C6 7°; C4-N5-C7-C8 -84°; N5-C7-C8-N9 180°; C7-C8-N9-C10 63° | 11.4 |

Cc1cc(N(C)CCl)ccc1NN

| conformer | shape | energy above the lowest (kJ/mol) |
| --- | --- | --- |
| 1 | C3-C4-N5-C6 -152°; C4-N5-C7-Cl8 -74°; C10-C11-N12-N13 -22°; C11-N12-N13-H26 -34° | 0.0 |
| 2 | C3-C4-N5-C6 30°; C4-N5-C7-Cl8 -74°; C10-C11-N12-N13 22°; C11-N12-N13-H26 -83° | 0.2 |
| 3 | C3-C4-N5-C6 -152°; C4-N5-C7-Cl8 -74°; C10-C11-N12-N13 -19°; C11-N12-N13-H26 -89° | 4.8 |
| 4 | C3-C4-N5-C6 -155°; C4-N5-C7-Cl8 -74°; C10-C11-N12-N13 114°; C11-N12-N13-H26 -25° | 6.8 |